Computed enthalpies of isomers (isolated molecules, 298.15 K, machine-learned potential, ±0.2 kcal/mol)

C8H9NO:

| isomer | relative enthalpy (kcal/mol) |
| --- | --- |
| N#CC1=CCC[C@H]1[C@H]1CO1 | 0.0 |
| N#CC1=CCC[C@H]1[C@@H]1CO1 | 0.1 |

C9H14O3:

| isomer | relative enthalpy (kcal/mol) |
| --- | --- |
| C=CO[C@H](/C=C/COC)C(C)=O | 0.0 |
| C=CO[C@H](/C=C\COC)C(C)=O | 0.1 |

C4H5ClF2:

| isomer | relative enthalpy (kcal/mol) |
| --- | --- |
| FC(F)C1(Cl)CC1 | 9.2 |
| FC(F)/C=C/CCl | 3.2 |
| C/C(=C\Cl)C(F)F | 0.0 |
| FC(F)[C@H]1C[C@@H]1Cl | 9.3 |

C15H21NS:

| isomer | relative enthalpy (kcal/mol) |
| --- | --- |
| C=C[C@H](S/C=C\c1ccc(N)cc1)C(C)(C)C | 0.0 |
| C=C[C@H](S/C=C/c1ccc(N)cc1)C(C)(C)C | 0.0 |